# Calculated geometry and vibrations (isolated molecules, Å, at the energy minimum)

## CC(=O)CCSSCc1ccc(C)cc1, C12H16OS2

Frequencies (harmonic, cm-1): 22, 28, 40, 50, 73, 79, 108, 113, 135, 164, 172, 220, 268, 295, 328, 334, 382, 415, 435, 469, 482, 511, 544, 592, 651, 660, 707, 751, 755, 764, 840, 850, 854, 861, 913, 927, 970, 980, 995, 1009, 1034, 1042, 1065, 1068, 1120, 1146, 1176, 1204, 1214, 1217, 1227, 1242, 1268, 1307, 1326, 1350, 1376, 1402, 1418, 1445, 1452, 1467, 1472, 1484, 1484, 1497, 1502, 1555, 1623, 1664, 1764, 3024, 3038, 3042, 3066, 3071, 3092, 3104, 3116, 3126, 3127, 3138, 3161, 3167, 3168, 3183, 3186
Zero-point energy: 665 kJ/mol
Entropy at 298.15 K (vibrations below 60 cm^-1 counted as 60): 556.2 J/(mol K)
Rotational constants (GHz): 0.916, 0.267, 0.225

31
CC(=O)CCSSCc1ccc(C)cc1
C 3.5199 -0.1519 -2.0826
C -2.0489 -0.6173 1.5900
C -0.1073 -0.6928 -1.6636
C -1.0180 -0.7937 0.6741
H -4.4221 1.0840 2.5192
H 3.4053 1.3854 1.8715
H -5.3821 -0.1688 1.7435
H -2.6542 0.1181 -2.1414
H 4.7242 0.3716 -0.3876
S 2.2220 0.5835 -3.1293
H -1.8760 -0.8341 2.6365
H -0.4634 -0.9974 -2.6453
O 2.3892 -1.1101 0.3298
H 1.9098 0.4830 2.2318
H -0.0470 -1.1437 1.0014
H 0.6411 -1.3938 -1.3001
C -3.5068 0.0860 -0.1730
S 0.6962 0.9402 -1.8396
C 2.4780 0.9876 1.4564
H 4.4146 -0.0777 -2.7005
C 3.7089 0.5559 -0.7543
C -3.3059 -0.1723 1.1830
C -2.4806 -0.0882 -1.0928
H -4.2778 -0.5855 3.0558
H 3.5979 1.6357 -0.8573
C -4.4084 0.0473 2.1799
H 3.3002 -1.2034 -1.9121
H 1.9057 1.8274 1.0633
C -1.2258 -0.5341 -0.6799
C 2.7894 0.0359 0.3355
H -4.4779 0.4233 -0.5122

## CC(=O)CCSSCc1ccc([N+](=O)[O-])cc1, C11H13NO3S2

Frequencies (harmonic, cm-1): 23, 32, 44, 59, 65, 76, 104, 116, 137, 146, 166, 215, 233, 268, 304, 332, 360, 394, 419, 437, 468, 494, 529, 538, 593, 640, 646, 659, 695, 729, 764, 786, 815, 851, 857, 873, 889, 916, 927, 981, 988, 1009, 1034, 1037, 1069, 1112, 1133, 1146, 1177, 1200, 1215, 1218, 1228, 1265, 1309, 1335, 1348, 1378, 1387, 1404, 1449, 1452, 1467, 1472, 1484, 1486, 1535, 1585, 1649, 1655, 1763, 3025, 3043, 3066, 3074, 3092, 3116, 3126, 3142, 3161, 3187, 3190, 3233, 3236
Zero-point energy: 600 kJ/mol
Entropy at 298.15 K (vibrations below 60 cm^-1 counted as 60): 572.0 J/(mol K)
Rotational constants (GHz): 0.838, 0.181, 0.158

30
CC(=O)CCSSCc1ccc([N+](=O)[O-])cc1
C 1.5256 1.7059 -1.3238
H -2.0194 -1.1286 -1.6496
H 1.0444 2.5209 0.5771
H -0.2789 -0.7450 -1.7598
C 0.8940 2.7022 -2.2780
C -2.0159 -1.6968 0.9921
H 1.1925 -1.0635 0.1038
O 0.8724 -2.9592 4.4588
H 2.5431 3.1380 -0.1059
O -1.2589 -3.2608 4.6959
C 0.5832 -1.9233 1.9753
H -3.0224 -1.6042 0.6064
H -2.6294 -2.5593 2.8759
C -1.8108 -2.2282 2.2572
O 1.7404 0.5584 -1.6581
C 1.9375 2.2398 0.0189
H 1.5771 -2.0256 2.3807
H -0.1013 2.6885 -4.2000
C -0.9375 -1.2818 0.2093
C 0.3603 -1.3935 0.7118
H 1.7348 3.1972 -2.7755
H 0.4277 1.0999 -3.6285
C -1.1707 -0.6768 -1.1411
N -0.2813 -2.8932 4.0612
S -1.7174 1.8113 -2.7738
S -1.5398 1.0961 -0.8848
C -0.5096 -2.3309 2.7245
H 2.4956 1.4882 0.5689
C 0.0044 2.0535 -3.3205
H 0.3604 3.4708 -1.7185

## CC(=O)CCSSCc1ccco1, C9H12O2S2

Frequencies (harmonic, cm-1): 17, 24, 47, 64, 76, 96, 114, 138, 178, 195, 228, 319, 326, 367, 401, 474, 524, 580, 607, 622, 716, 722, 728, 742, 751, 822, 854, 873, 882, 901, 909, 955, 965, 1030, 1045, 1090, 1097, 1152, 1173, 1184, 1185, 1235, 1262, 1274, 1289, 1308, 1377, 1400, 1424, 1451, 1460, 1474, 1476, 1487, 1546, 1639, 1771, 3032, 3044, 3057, 3068, 3074, 3115, 3131, 3139, 3162, 3259, 3270, 3294
Zero-point energy: 513 kJ/mol
Entropy at 298.15 K (vibrations below 60 cm^-1 counted as 60): 512.1 J/(mol K)
Rotational constants (GHz): 0.747, 0.499, 0.370

25
CC(=O)CCSSCc1ccco1
H 1.1016 2.8714 -2.0777
C -0.7408 0.7037 -1.6302
C -0.1669 -0.6705 2.2848
S -2.4982 -0.8219 -0.0996
H -1.0059 -1.4329 -1.7881
H -1.4044 0.6456 3.4207
O 0.7727 0.2311 1.8819
H -0.7711 1.4742 -0.8548
C 1.8686 -0.4839 1.5056
O 1.3230 -0.1101 -2.5122
C 0.5713 0.8300 -2.3718
H 0.0492 2.6109 -3.4576
H -1.5524 0.9423 -2.3227
H -0.1020 -0.9291 -0.3715
S -2.3940 0.6490 1.2921
C -0.9358 -0.6648 -1.0169
C 0.8976 2.1989 -2.9120
C -1.4881 -0.1448 2.6730
H 2.7075 0.0897 1.1585
H -0.2188 -2.8365 2.4055
C 1.6506 -1.8113 1.6631
H 2.3456 -2.6006 1.4402
H -2.0962 -0.9514 3.0748
H 1.7699 2.1451 -3.5556
C 0.3172 -1.9341 2.1704

## CC(=O)CSSCC(N)=O, C5H9NO2S2

Frequencies (harmonic, cm-1): 38, 53, 76, 105, 116, 127, 158, 211, 251, 279, 384, 419, 467, 504, 515, 530, 546, 565, 703, 716, 770, 810, 870, 897, 902, 1002, 1040, 1091, 1143, 1198, 1232, 1260, 1278, 1390, 1399, 1426, 1459, 1475, 1486, 1628, 1752, 1761, 3045, 3062, 3067, 3118, 3137, 3150, 3168, 3538, 3697
Zero-point energy: 377 kJ/mol
Entropy at 298.15 K (vibrations below 60 cm^-1 counted as 60): 460.7 J/(mol K)
Rotational constants (GHz): 1.547, 0.661, 0.557

19
CC(=O)CSSCC(N)=O
H 2.5744 -2.8540 -0.1688
H 0.4222 1.4920 0.4814
H 0.4641 -0.0588 -1.4099
H 0.6309 2.9162 -0.4854
O 1.7560 -0.0898 0.7821
C 0.4475 -1.0393 -0.9435
C 1.4251 -1.1052 0.2033
N 0.0207 2.2394 -0.0639
S -1.5604 -0.0934 1.1629
C -2.2431 1.3556 0.3227
C -1.2938 2.3427 -0.3437
C 1.9189 -2.4633 0.6109
S -1.2337 -1.4224 -0.3371
H -2.9733 1.0385 -0.4174
H -2.7775 1.9047 1.1006
H 1.0804 -3.1514 0.7111
O -1.7636 3.2008 -1.0683
H 0.6398 -1.8179 -1.6825
H 2.4653 -2.3941 1.5456

## CC(=O)CSSCCCO, C6H12O2S2

Frequencies (harmonic, cm-1): 35, 46, 60, 95, 106, 127, 138, 190, 241, 270, 283, 323, 397, 472, 495, 530, 561, 629, 693, 717, 771, 814, 884, 900, 929, 1008, 1028, 1049, 1083, 1111, 1150, 1176, 1214, 1265, 1280, 1285, 1304, 1382, 1396, 1401, 1452, 1460, 1468, 1471, 1484, 1496, 1521, 1750, 3018, 3043, 3049, 3055, 3069, 3078, 3094, 3122, 3131, 3137, 3167, 3695
Zero-point energy: 470 kJ/mol
Entropy at 298.15 K (vibrations below 60 cm^-1 counted as 60): 472.1 J/(mol K)
Rotational constants (GHz): 1.183, 0.795, 0.605

22
CC(=O)CSSCCCO
O -0.9297 -1.7459 1.0498
H 1.3639 -0.7654 1.3310
H -0.4354 -1.6324 2.9961
H -1.3186 1.7686 -2.9990
C -0.3161 0.3457 2.1337
C -0.3440 1.3110 -2.8642
H 1.0147 -1.1583 -2.6737
H 0.3611 2.0536 -2.4909
O -1.4373 0.0344 -1.1824
C 0.7399 -0.7280 -1.7085
H 0.0433 0.9438 -3.8142
H -1.9965 -0.9040 2.6179
H -0.3953 0.8770 3.0833
H -1.3138 -1.1925 0.3556
S 1.5428 1.3686 0.3149
C -0.9679 -1.0228 2.2655
H 1.8346 0.4624 2.5099
S 2.2396 0.1452 -1.1488
H -0.8801 0.9238 1.3993
H 0.4905 -1.5183 -1.0050
C -0.4446 0.1965 -1.8660
C 1.1490 0.2371 1.6958